Electron affinities of radicals (calculated, isolated molecules, 298.15 K, machine-learned potential, ±0.02 eV)

radical: anion, electron affinity (eV)
CP(C)N1C[C]1C(=O)O: CP(C)N1C[C-]1C(=O)O, 1.809